Isomers (computed, gas phase, 298.15 K, machine-learned potential, ±1.1 kJ/mol)

C9H9N3O2S3

| isomer | relative enthalpy (kJ/mol) |
| --- | --- |
| CSc1ncc(CO/C(=N\O)c2ccns2)s1 | 12.3 |
| CSc1ncc(CO/C(=N/O)c2ccns2)s1 | 0.0 |

C8H11ClF2O3

| isomer | relative enthalpy (kJ/mol) |
| --- | --- |
| COC(=O)C(F)(F)[C@H]1CC[C@H](Cl)CO1 | 14.1 |
| COC(=O)C(F)(F)[C@H]1CC[C@@H](Cl)CO1 | 0.0 |

C16H24N4O3

| isomer | relative enthalpy (kJ/mol) |
| --- | --- |
| CN(C)[C@H]1[C@H](CN)C[C@@H](C(=O)O)C[C@H]1NC(=O)c1cccnc1 | 5.8 |
| CN(C)[C@H]1[C@@H](CN)C[C@H](C(=O)O)C[C@@H]1NC(=O)c1cccnc1 | 2.0 |
| CN(C)[C@H]1[C@H](CN)C[C@@H](C(=O)O)C[C@@H]1NC(=O)c1cccnc1 | 0.7 |
| CN(C)[C@H]1[C@H](CN)C[C@H](C(=O)O)C[C@H]1NC(=O)c1cccnc1 | 0.0 |